**Heats of reaction, computed (isolated molecules, 298.15 K, ±3 kJ/mol)**

reaction                                                                          type                                heat of reaction (kJ/mol)
C=NC(=O)CC(C)(C)C + chlorine, ClCl ⇌ C=NC(=O)CC(C)(C)CCl + hydrogen chloride, Cl  chlorination of a saturated carbon  -127